**Geometry and vibrations of Clc1nc(Br)ns1, C2BrClN2S (computed, gas phase, Å, at the energy minimum)**

Vibrational wavenumbers, cm⁻¹: 151, 168, 264, 314, 326, 485, 554, 686, 699, 818, 907, 1095, 1238, 1384, 1484
Zero-point energy: 63.2 kJ/mol
Entropy at 298.15 K (vibrations below 60 cm^-1 counted as 60): 350.1 J/(mol K)
Rotational constants (GHz): 3.252, 0.589, 0.499

7
Clc1nc(Br)ns1
N -0.76 0.45 0.26
Cl 0.58 2.74 0.22
S 1.63 0.01 -0.43
C -0.53 -0.88 0.02
Br -1.94 -2.08 0.24
C 0.37 1.06 0.04
N 0.65 -1.31 -0.35